Geometry (computed, isolated molecules, Å, at the energy minimum)

**COC(=O)c1cc(S)ccn1, C7H7NO2S**

Rotational constants (GHz): 2.337, 0.512, 0.421

18
C7H7NO2S
C 2.791 -0.231 -2.304
O 1.687 -0.640 -1.489
C 1.117 0.350 -0.811
O 1.481 1.501 -0.852
C -0.046 -0.102 0.023
C -0.695 0.868 0.778
C -1.783 0.485 1.554
S -2.692 1.601 2.556
C -2.164 -0.856 1.529
C -1.441 -1.739 0.738
N -0.394 -1.389 -0.010
H 3.148 -1.136 -2.780
H 3.568 0.217 -1.691
H 2.462 0.492 -3.046
H -0.340 1.887 0.738
H -1.973 2.685 2.253
H -3.005 -1.208 2.109
H -1.721 -2.784 0.705

**COC(=O)c1cc(SC)ccn1, C8H9NO2S**

Rotational constants (GHz): 1.686, 0.456, 0.361

21
C8H9NO2S
C -1.425 -3.719 0.904
O -1.162 -2.649 -0.009
C -0.606 -1.581 0.552
O -0.331 -1.497 1.726
C -0.340 -0.473 -0.424
C 0.308 0.656 0.069
C 0.572 1.705 -0.805
S 1.376 3.192 -0.360
C 1.696 2.949 1.390
C 0.164 1.557 -2.134
C -0.476 0.389 -2.513
N -0.734 -0.629 -1.686
H -1.834 -4.519 0.298
H -0.507 -4.034 1.392
H -2.140 -3.404 1.659
H 0.580 0.675 1.112
H 2.350 2.096 1.556
H 2.198 3.853 1.723
H 0.770 2.830 1.946
H 0.340 2.340 -2.858
H -0.800 0.260 -3.538

**COC(=O)c1ccnc(Br)c1, C7H6BrNO2**

Rotational constants (GHz): 1.587, 0.393, 0.316

17
C7H6BrNO2
C -3.006 -1.047 -0.545
O -1.845 -0.372 -0.042
C -0.702 -0.719 -0.643
O -0.626 -1.527 -1.533
C 0.473 0.011 -0.083
C 1.734 -0.253 -0.611
C 2.820 0.428 -0.086
N 2.720 1.326 0.904
C 1.515 1.554 1.384
Br 1.384 2.819 2.785
C 0.348 0.938 0.941
H -3.836 -0.664 0.035
H -3.137 -0.829 -1.602
H -2.901 -2.120 -0.411
H 1.848 -0.973 -1.407
H 3.818 0.256 -0.464
H -0.609 1.172 1.379

**COC(=O)c1ccnc(C(C)C)c1, C10H13NO2**

Rotational constants (GHz): 1.949, 0.396, 0.355

26
C10H13NO2
C -4.593 0.377 1.706
O -3.521 0.502 0.765
C -2.341 0.053 1.213
O -2.179 -0.417 2.311
C -1.258 0.203 0.200
C -1.479 0.741 -1.062
C -0.395 0.833 -1.926
N 0.839 0.437 -1.614
C 1.049 -0.081 -0.397
C 2.458 -0.518 -0.085
C 3.414 0.670 -0.160
C 2.896 -1.625 -1.041
C 0.024 -0.212 0.537
H -4.745 -0.667 1.966
H -5.466 0.781 1.207
H -4.369 0.940 2.608
H -2.460 1.074 -1.363
H -0.524 1.246 -2.918
H 2.461 -0.911 0.935
H 3.404 1.087 -1.166
H 4.430 0.357 0.078
H 3.124 1.455 0.539
H 2.875 -1.257 -2.066
H 3.910 -1.948 -0.808
H 2.237 -2.490 -0.975
H 0.210 -0.632 1.515